# Conformers, computed (isolated molecules, atoms numbered as in the SMILES, hydrogens last, machine-learned potential, ±0.1 kcal/mol)

## C#C[C@@]1(NC(=O)Cn2nc(O)c(Sc3ccccc3)n2)COSC1

| conformer | shape | energy above the lowest (kcal/mol) |
| --- | --- | --- |
| 1 | C2-C3-N4-C5 -67°; C3-N4-C5-O6 9°; N4-C5-C7-N8 31°; C5-C7-N8-N9 -83°; N9-C10-O11-H29 -175°; hydrogen bond N4-H···N9 2.27 Å | 0.00 |
| 2 | C2-C3-N4-C5 -62°; C3-N4-C5-O6 3°; N4-C5-C7-N8 -17°; C5-C7-N8-N9 81°; N9-C10-O11-H29 -2°; hydrogen bond N4-H···N9 2.26 Å | 0.25 |
| 3 | C2-C3-N4-C5 68°; C3-N4-C5-O6 -14°; N4-C5-C7-N8 -48°; C5-C7-N8-N9 -85°; N9-C10-O11-H29 4°; hydrogen bond N4-H···N20 2.12 Å | 2.41 |
| 4 | C2-C3-N4-C5 63°; C3-N4-C5-O6 -4°; N4-C5-C7-N8 31°; C5-C7-N8-N9 93°; N9-C10-O11-H29 -1°; hydrogen bond N4-H···N20 2.20 Å | 2.84 |
| 5 | C2-C3-N4-C5 -177°; C3-N4-C5-O6 -1°; N4-C5-C7-N8 26°; C5-C7-N8-N9 -73°; N9-C10-O11-H29 179°; hydrogen bond N4-H···N9 2.16 Å | 2.88 |

## C#CC1(NC(=O)NC2(OCC)CCCCC2)CNNC1

| conformer | shape | energy above the lowest (kcal/mol) |
| --- | --- | --- |
| 1 | C2-C3-N4-C5 172°; C3-N4-C5-O6 0°; N4-C5-N7-C8 -24°; C5-N7-C8-O9 60°; N7-C8-O9-C10 62°; N7 on C8 axial; O9 on C8 equatorial; hydrogen bond N4-H···O9 2.02 Å; hydrogen bond N18-H···O6 2.27 Å | 0.00 |
| 2 | C2-C3-N4-C5 62°; C3-N4-C5-O6 16°; N4-C5-N7-C8 166°; C5-N7-C8-O9 -174°; N7-C8-O9-C10 -73°; N7 on C8 equatorial; O9 on C8 axial | 9.92 |
| 3 | C2-C3-N4-C5 179°; C3-N4-C5-O6 -10°; N4-C5-N7-C8 166°; C5-N7-C8-O9 -174°; N7-C8-O9-C10 -62°; hydrogen bond N19-H···O6 2.29 Å | 11.09 |
| 4 | C2-C3-N4-C5 173°; C3-N4-C5-O6 8°; N4-C5-N7-C8 -170°; C5-N7-C8-O9 86°; N7-C8-O9-C10 -69°; N7 on C8 equatorial; O9 on C8 axial | 11.69 |
| 5 | C2-C3-N4-C5 -171°; C3-N4-C5-O6 -7°; N4-C5-N7-C8 164°; C5-N7-C8-O9 -167°; N7-C8-O9-C10 -81°; hydrogen bond N19-H···O6 2.30 Å | 12.94 |